Bond dissociation enthalpy by substituent, calculated (gas phase, 298.15 K, machine-learned potential, ±2 kJ/mol)

| substituent | molecule | product | bond dissociation enthalpy (kJ/mol) |
| --- | --- | --- | --- |
| benzyl | OCC1CN(Cc2ccccc2)CCO1 | OCC1CN(Cc2ccccc2)C[CH]O1 + [H] | 408.2 |
| fluoro | OCC1CN(F)CCO1 | OCC1CN(F)C[CH]O1 + [H] | 408.2 |
| formyl | O=CN1CCOC(CO)C1 | O=CN1C[CH]OC(CO)C1 + [H] | 409.7 |
| nitro | O=[N+]([O-])N1CCOC(CO)C1 | O=[N+]([O-])N1C[CH]OC(CO)C1 + [H] | 409.8 |
| methylsulfonyl | CS(=O)(=O)N1CCOC(CO)C1 | CS(=O)(=O)N1C[CH]OC(CO)C1 + [H] | 410.4 |

| substituent | molecule | product | bond dissociation enthalpy (kJ/mol) |
| --- | --- | --- | --- |
| carboxy | O=C(O)C(O)C(=O)OCCl | O=C(O)[CH]O + O=[C]OCCl | 310.5 |
| ethynyl | C#CC(O)C(=O)OCCl | C#C[CH]O + O=[C]OCCl | 316.6 |
| mercapto | O=C(OCCl)C(O)S | O=[C]OCCl + O[CH]S | 356.6 |
| bromo | O=C(OCCl)C(O)Br | O=[C]OCCl + O[CH]Br | 371.6 |
| hydroxymethyl | O=C(OCCl)C(O)CO | O=[C]OCCl + O[CH]CO | 379.3 |

| substituent | molecule | product | bond dissociation enthalpy (kJ/mol) |
| --- | --- | --- | --- |
| mercapto | OCC1CCN(S)C1 | OC[C]1CCN(S)C1 + [H] | 408.1 |
| carboxy | O=C(O)N1CCC(CO)C1 | O=C(O)N1CC[C](CO)C1 + [H] | 410.2 |
| methylthio | CSN1CCC(CO)C1 | CSN1CC[C](CO)C1 + [H] | 410.6 |
| bromo | OCC1CCN(Br)C1 | OC[C]1CCN(Br)C1 + [H] | 412.4 |
| cyclopropyl | OCC1CCN(C2CC2)C1 | OC[C]1CCN(C2CC2)C1 + [H] | 415.0 |